Deprotonation enthalpies, calculated (isolated molecules, 298.15 K, from a machine-learned potential, ±0.02 eV):

OC(F)CCCl:

ion formed    atom  deprotonation enthalpy (eV)
[O-]C(F)CCCl  O     15.156

Cc1c[nH]c(Cl)n1:

ion formed       atom  deprotonation enthalpy (eV)
Cc1c[n-]c(Cl)n1  N     14.762

CC1CCC(C=O)CC1:

ion formed         atom  deprotonation enthalpy (eV)
CC1CC[C-](C=O)CC1  C     15.743

COC(C)(O)CC(=O)O:

ion formed            atom  deprotonation enthalpy (eV)
COC(C)(O)CC(=O)[O-]   O     14.420
COC(C)(O)[CH-]C(=O)O  C     15.365

CSc1nc(C)c[nH]1:

ion formed       atom  deprotonation enthalpy (eV)
CSc1nc(C)c[n-]1  N     15.005